Distorted molecules, calculated positions (Å) and forces (eV/Å, ±0.009). Atoms in the order of the SMILES, hydrogens last

## COc1ccc(CN(C)/C=C/CC#N)cc1

Energy above the relaxed shape: 7.924 eV

Positions:
C1 -2.095 -2.741 -3.439
O2 -1.530 -3.290 -2.198
C3 -1.305 -2.241 -1.171
C4 -1.662 -1.001 -1.357
C5 -1.324 -0.168 -0.109
C6 -0.793 -0.724 0.937
C7 -0.336 0.256 2.246
N8 0.811 0.846 1.997
C9 1.864 -0.130 2.056
C10 1.054 2.012 1.072
C11 2.021 2.272 0.505
C12 2.083 3.519 -0.504
C13 0.656 4.308 -0.483
N14 -0.346 4.675 -0.596
C15 -0.459 -2.075 1.046
C16 -0.828 -2.941 0.049
H17 -3.097 -2.305 -3.257
H18 -2.276 -3.581 -3.997
H19 -1.386 -2.047 -3.733
H20 -2.015 -0.580 -2.110
H21 -1.468 1.002 -0.032
H22 -1.192 0.916 2.182
H23 -0.457 -0.315 3.074
H24 1.922 -0.819 2.824
H25 2.919 0.397 2.210
H26 2.091 -0.597 1.100
H27 0.012 2.400 1.282
H28 2.902 1.528 0.420
H29 2.777 4.120 -0.150
H30 2.244 3.286 -1.434
H31 -0.162 -2.572 1.866
H32 -0.714 -3.865 -0.001

Forces:
C1 -0.962 -0.075 3.873
O2 -0.356 2.283 0.879
C3 -0.185 -7.295 -1.034
C4 3.688 1.199 9.479
C5 -2.094 2.576 -4.425
C6 2.468 0.252 5.317
C7 -6.323 -0.870 -5.606
N8 6.896 1.828 -0.172
C9 4.464 3.098 -1.775
C10 -17.373 -6.732 11.741
C11 14.556 3.875 -10.691
C12 -6.457 -0.952 5.387
C13 14.520 -6.302 0.940
N14 -11.636 4.521 -1.106
C15 -2.079 -1.072 -2.996
C16 -1.052 10.849 -2.016
H17 0.586 0.190 0.086
H18 0.171 -1.728 -1.879
H19 0.950 1.276 -1.516
H20 -3.028 3.302 -6.497
H21 -0.058 -2.476 -0.707
H22 -0.109 0.733 0.480
H23 0.383 -1.579 2.731
H24 -1.033 -1.386 1.614
H25 -1.977 -0.470 -0.068
H26 -0.584 -0.554 -0.284
H27 1.524 1.203 -1.493
H28 -1.414 1.582 0.223
H29 3.206 3.140 1.411
H30 0.846 -1.598 -5.034
H31 1.427 -0.801 3.342
H32 1.030 -8.016 -0.203

## N#CC[C@H]1COC(=O)[C@H]1c1cccs1

Energy above the relaxed shape: 0.346 eV

Positions:
N1 -2.387 -3.272 -1.299
C2 -1.638 -2.422 -1.069
C3 -0.714 -1.343 -0.723
C4 -1.127 -0.670 0.589
C5 -1.022 -1.623 1.774
O6 0.356 -1.574 2.177
C7 0.926 -0.414 1.771
O8 2.062 -0.139 2.012
C9 -0.113 0.406 1.012
C10 0.443 1.263 -0.076
C11 1.689 1.258 -0.640
C12 1.809 2.187 -1.713
C13 0.656 2.876 -1.943
S14 -0.707 2.360 -0.748
H15 0.292 -1.760 -0.641
H16 -0.697 -0.615 -1.534
H17 -2.133 -0.268 0.490
H18 -1.259 -2.655 1.532
H19 -1.642 -1.294 2.609
H20 -0.594 1.036 1.769
H21 2.492 0.635 -0.282
H22 2.715 2.339 -2.279
H23 0.467 3.638 -2.680

Forces:
N1 0.022 0.031 0.010
C2 -0.021 -0.027 -0.012
C3 0.012 -0.004 -0.012
C4 0.010 0.002 0.000
C5 0.009 0.038 0.012
O6 0.016 -0.045 0.021
C7 -0.061 -0.024 0.030
O8 0.016 -0.003 -0.007
C9 0.284 -0.262 0.173
C10 -0.221 -0.369 0.513
C11 -0.433 -0.047 0.236
C12 -0.886 0.294 0.103
C13 -1.321 -0.385 1.020
S14 2.793 0.769 -2.123
H15 -0.007 0.003 0.003
H16 -0.003 -0.003 0.008
H17 -0.006 -0.003 -0.003
H18 -0.008 -0.025 -0.007
H19 -0.001 -0.001 -0.005
H20 0.008 0.017 -0.005
H21 -0.035 -0.015 0.038
H22 -0.026 0.050 -0.047
H23 -0.139 0.008 0.053